Calculated forces (±9 meV/Å), one bond to hydrogen stretched or pressed. Atoms in the order of the SMILES, hydrogens last

molecule,bond,relaxed length (Å),length (Å),"force on H, away from its neighbour (meV/Å)",energy above the relaxed shape (meV)
C=C(CO/C=C/C(C)=O)B(O)O,C6–H18,1.079,1.187,-2824,169